Calculated geometry (isolated molecules, Å, at the energy minimum):

CCO[C@H]1CCCC[C@H]1CNc1ccsn1, C12H20N2OS

36
C12H20N2OS
H -0.5750 -0.1198 4.0426
C 3.4172 -2.0822 -3.4764
C -0.4524 2.7308 0.5334
H -1.4241 -0.2020 -1.4862
H -1.2763 4.6604 0.0725
N 1.6123 -2.5102 -1.8329
H -2.3720 -0.7084 0.7557
H 2.6114 -0.1235 -3.9530
H 1.0798 0.7215 0.1707
S 2.9408 -3.3124 -2.4010
C -0.7974 -0.0700 2.9758
H 0.5053 -1.6243 0.3683
O -0.8520 1.3854 0.3803
C -1.2843 -1.4239 2.4697
H -2.1900 -1.7234 2.9991
H 0.4967 2.8946 0.0085
C 1.5249 -1.3349 -2.4271
H -0.9152 -1.8962 -1.6105
H -0.5242 -2.1811 2.6852
N 0.5263 -0.4561 -2.0984
C 0.1638 0.4401 0.7037
H -1.8342 -2.3774 0.6092
C -0.6056 -0.8948 -1.2990
H -1.6892 3.3949 -1.0932
H 4.2874 -2.1681 -4.1059
H 0.7968 1.3429 2.5661
H 1.2516 -0.3355 2.3609
C -1.5418 -1.3878 0.9667
H -0.2906 2.9694 1.5895
H -1.5898 0.6710 2.8450
C 2.5454 -1.0400 -3.3880
C -1.5405 3.6094 -0.0366
C -0.3102 -0.9161 0.1964
H -2.4790 3.4320 0.4850
H 0.3459 0.2572 -2.7801
C 0.4380 0.3785 2.2038

Rotational constants (GHz): 0.781, 0.252, 0.213

c1cc(NC2CCCC2)c2cnccc2c1, C14H16N2

32
C14H16N2
H -0.3736 0.0546 2.5569
C -1.2207 -2.5764 -3.1389
C 0.2512 -3.0815 0.2309
H 0.4700 4.1482 2.0539
N -1.3751 -0.2199 -3.5837
H -0.7926 2.6544 3.3938
H 0.9547 -1.5562 1.5717
H 2.3090 2.6297 2.0142
C 0.2007 -0.6981 -0.2383
C -0.6383 -2.3438 -1.8724
C -0.4108 -0.9974 -1.5018
H -1.9980 -1.6773 -4.9131
C -0.8270 0.0071 -2.4093
H 2.0177 2.7203 0.2834
H 0.8671 0.9577 3.4238
H -1.5283 2.0370 1.9284
C 1.1723 0.9734 1.3016
C 1.5662 2.4449 1.2376
H -0.7262 1.0528 -2.1422
C -0.2980 -3.3917 -0.9841
C -0.5750 2.2396 2.4113
N 0.4348 0.6247 0.0969
H -1.4043 -3.5906 -3.4667
C 0.2500 0.9454 2.5233
C -1.5540 -1.5175 -3.9401
H 0.6397 1.2175 -0.6893
C 0.2684 3.2067 1.5466
C 0.5063 -1.7465 0.6090
H 2.0453 0.3239 1.4220
H 0.5107 -3.8715 0.9221
H -0.2601 3.4473 0.6253
H -0.4821 -4.4168 -1.2730

Rotational constants (GHz): 1.068, 0.331, 0.271

C=C[C@H]1C[C@H]2SCN[C@]2(CO)SCO1, C9H15NO2S2

29
C9H15NO2S2
H -2.2866 -3.0048 2.3972
C -1.3156 -1.1396 2.5130
H -2.6850 -1.9727 3.8767
H -2.1336 -0.5414 -0.0132
H 0.0873 1.4552 -4.1499
C 0.0510 1.6286 -3.0789
H 1.3980 1.3677 1.3932
C 0.9492 0.7987 -1.0561
C -1.1244 -0.2014 0.2290
H 1.2421 -2.1725 -0.1096
H -1.1677 -0.2247 3.0751
C 1.7031 -1.4358 0.5491
O 0.8139 -1.0290 1.5470
H 2.5760 -1.8849 1.0224
S -1.3834 0.7362 -2.3342
C -0.5679 -1.2229 1.2221
H -1.2142 0.7703 0.7091
O 0.7078 1.9786 1.1096
S 2.4194 -0.0814 -0.4244
H 1.5647 0.2905 -2.9136
H 1.6800 2.7312 -0.5639
N 1.2573 1.1360 -2.4479
H -0.0697 -1.0522 -1.4526
H -0.0910 2.6370 -0.6077
C -2.1375 -2.0882 2.9530
C -0.3336 -0.0634 -1.0702
H -0.6789 -2.2297 0.8015
C 0.8154 2.1232 -0.2848
H -0.0761 2.6914 -2.8910

Rotational constants (GHz): 0.816, 0.453, 0.366

C=C[C@H]1C[C@@H]2SCN[C@]2(CO)SCO1, C9H15NO2S2

29
C9H15NO2S2
H 3.0973 0.4187 -1.2294
O 1.3134 1.2844 -1.5058
C 0.0159 1.5180 -0.9454
S -1.9620 -0.1407 1.2484
H -0.4816 0.2274 3.1006
C -0.6061 -0.5722 2.3738
H -1.6862 -1.5359 -0.6801
H -1.9454 0.7846 -1.4164
H -0.1880 -3.3913 -0.3985
H 0.1022 1.6360 0.1391
H -1.2233 4.7468 -1.3064
H -0.8417 -1.5028 2.8960
C 0.2112 -1.3872 0.3062
C -0.0429 -2.8833 0.5598
C -0.9463 0.3683 -1.2755
H -0.6380 -0.0611 -2.2304
H -0.4674 2.8341 -2.6349
H -0.8545 3.8159 0.2478
H -0.9575 -2.9933 1.1430
H 1.7968 -3.4248 0.7949
H 2.1475 0.6577 0.2708
N 0.5693 -0.6693 1.5203
O 0.9894 -3.4784 1.3155
C 2.1050 0.3943 -0.7862
C -0.4571 2.8003 -1.5509
S 1.5984 -1.3485 -0.8825
H 1.2947 -1.1972 1.9964
C -0.8647 3.8442 -0.8338
C -1.0784 -0.7449 -0.2363

Rotational constants (GHz): 0.839, 0.479, 0.358

C=C[C@H]1C[C@@H]2SCN[C@@]2(CO)SCO1, C9H15NO2S2

29
C9H15NO2S2
H -0.8341 0.9455 -2.4119
H 2.2358 1.9224 1.6130
H -2.4813 0.9857 0.9290
C -0.8395 1.0370 -0.2585
C -0.5148 1.6453 -1.6312
H 0.7386 -1.8917 -1.1845
C 1.6476 1.2848 0.9554
H -1.9073 2.8923 -1.2267
C -0.5470 -0.4762 -0.1732
H 1.2797 -3.5180 2.8127
O 1.7629 -0.0340 1.4129
H -0.6299 -0.7696 0.8738
S -1.9305 -1.2500 -1.0789
S -0.0248 1.9654 1.0754
C 1.8589 -1.0453 0.4212
H 2.8551 -1.0022 -0.0375
H 0.5604 1.7885 -1.7326
C 1.7085 -2.3664 1.1137
H 1.8682 -3.2304 0.4789
C 1.3844 -2.5279 2.3939
C 0.8164 -0.9162 -0.7047
H -3.1030 0.6977 -1.8989
H 1.1623 -0.2321 -1.4783
H -3.9409 0.0114 -0.4939
H 2.0239 1.3971 -0.0632
O -1.1272 2.8996 -1.7956
C -2.9712 0.2644 -0.9102
N -2.2788 1.2007 -0.0407
H 1.2275 -1.6778 3.0404

Rotational constants (GHz): 0.807, 0.485, 0.367

COCCSCC(=O)O, C5H10O3S

19
C5H10O3S
O -1.0920 0.0525 0.1452
H -3.0715 -0.3020 0.6396
H 1.2294 -1.5120 1.9307
H 2.4446 1.6980 -1.0614
S 2.0989 0.2938 0.7666
O 2.4801 -0.2554 -2.6761
H 0.8585 -1.7036 0.2247
C 1.6319 1.0145 -0.8313
O 0.3847 -0.6483 -2.0661
C 1.5620 -0.0107 -1.9450
C -0.5421 -0.5008 1.3309
H 0.6994 1.5642 -0.7368
H -1.1674 -1.3393 1.6595
H -0.2312 -0.3562 -1.3709
H -0.5322 0.2590 2.1180
H -2.7575 0.9225 -0.6104
C -2.4151 0.5163 0.3361
H -2.4398 1.2975 1.0986
C 0.8591 -0.9899 1.0482

Rotational constants (GHz): 1.836, 1.016, 0.765